## Bond dissociation enthalpies, calculated (isolated molecules, 298.15 K, ±2 kJ/mol)

### CC(=O)NCC=NCc1ccccc1

{"bond": "C-H", "radicals_formed": "CC(=O)NCC=NCc1[c]cccc1 + [H] (hydrogen atom)", "bond_dissociation_enthalpy_kj_per_mol": 472.7}
{"bond": "C-H", "radicals_formed": "CC(=O)NCC=NCc1cc[c]cc1 + [H] (hydrogen atom)", "bond_dissociation_enthalpy_kj_per_mol": 472.4}
{"bond": "C-H", "radicals_formed": "CC(=O)NCC=NCc1c[c]ccc1 + [H] (hydrogen atom)", "bond_dissociation_enthalpy_kj_per_mol": 471.1}
{"bond": "N-H", "radicals_formed": "CC(=O)[N]CC=NCc1ccccc1 + [H] (hydrogen atom)", "bond_dissociation_enthalpy_kj_per_mol": 464.7}
{"bond": "C-H", "radicals_formed": "CC(=O)NC[C]=NCc1ccccc1 + [H] (hydrogen atom)", "bond_dissociation_enthalpy_kj_per_mol": 414.7}
{"bond": "C-H", "radicals_formed": "[CH2]C(=O)NCC=NCc1ccccc1 + [H] (hydrogen atom)", "bond_dissociation_enthalpy_kj_per_mol": 411.8}
{"bond": "C-N", "radicals_formed": "C[C]=O (acetyl radical) + [NH]CC=NCc1ccccc1", "bond_dissociation_enthalpy_kj_per_mol": 409.8}
{"bond": "C-C", "radicals_formed": "[CH2]N=CCNC(C)=O + [c]1ccccc1 (phenyl radical)", "bond_dissociation_enthalpy_kj_per_mol": 381.2}
{"bond": "C-C", "radicals_formed": "[CH3] (methyl radical) + O=[C]NCC=NCc1ccccc1", "bond_dissociation_enthalpy_kj_per_mol": 371.5}
{"bond": "C-N", "radicals_formed": "CC([NH])=O + [CH2]C=NCc1ccccc1", "bond_dissociation_enthalpy_kj_per_mol": 361.7}
{"bond": "C-C", "radicals_formed": "[CH2]NC(C)=O + [CH]=NCc1ccccc1", "bond_dissociation_enthalpy_kj_per_mol": 359.8}
{"bond": "C-H", "radicals_formed": "CC(=O)NCC=N[CH]c1ccccc1 + [H] (hydrogen atom)", "bond_dissociation_enthalpy_kj_per_mol": 341.9}
{"bond": "C-H", "radicals_formed": "CC(=O)N[CH]C=NCc1ccccc1 + [H] (hydrogen atom)", "bond_dissociation_enthalpy_kj_per_mol": 332.6}
{"bond": "C-N", "radicals_formed": "CC(=O)NCC=[N] + [CH2]c1ccccc1 (benzyl radical)", "bond_dissociation_enthalpy_kj_per_mol": 272.3}

### CC(=O)NCN=CCC#N

{"bond": "N-H", "radicals_formed": "CC(=O)[N]CN=CCC#N + [H] (hydrogen atom)", "bond_dissociation_enthalpy_kj_per_mol": 459.3}
{"bond": "C-C", "radicals_formed": "[CH2]C=NCNC(C)=O + [C]#N", "bond_dissociation_enthalpy_kj_per_mol": 453.9}
{"bond": "C-H", "radicals_formed": "CC(=O)NCN=[C]CC#N + [H] (hydrogen atom)", "bond_dissociation_enthalpy_kj_per_mol": 417.1}
{"bond": "C-H", "radicals_formed": "[CH2]C(=O)NCN=CCC#N + [H] (hydrogen atom)", "bond_dissociation_enthalpy_kj_per_mol": 411.8}
{"bond": "C-N", "radicals_formed": "C[C]=O (acetyl radical) + N#CCC=NC[NH]", "bond_dissociation_enthalpy_kj_per_mol": 406.8}
{"bond": "C-C", "radicals_formed": "[CH3] (methyl radical) + N#CCC=NCN[C]=O", "bond_dissociation_enthalpy_kj_per_mol": 374.0}
{"bond": "C-N", "radicals_formed": "CC([NH])=O + [CH2]N=CCC#N", "bond_dissociation_enthalpy_kj_per_mol": 359.2}
{"bond": "C-H", "radicals_formed": "CC(=O)NCN=C[CH]C#N + [H] (hydrogen atom)", "bond_dissociation_enthalpy_kj_per_mol": 356.9}
{"bond": "C-C", "radicals_formed": "[CH]=NCNC(C)=O + [CH2]C#N", "bond_dissociation_enthalpy_kj_per_mol": 353.1}
{"bond": "C-H", "radicals_formed": "CC(=O)N[CH]N=CCC#N + [H] (hydrogen atom)", "bond_dissociation_enthalpy_kj_per_mol": 334.3}
{"bond": "C-N", "radicals_formed": "[CH2]NC(C)=O + [N]=CCC#N", "bond_dissociation_enthalpy_kj_per_mol": 304.3}

### CC(=O)NCN=CCC(C)C

{"bond": "N-H", "radicals_formed": "CC(=O)[N]CN=CCC(C)C + [H] (hydrogen atom)", "bond_dissociation_enthalpy_kj_per_mol": 458.7}
{"bond": "C-H", "radicals_formed": "[CH2]C(C)CC=NCNC(C)=O + [H] (hydrogen atom)", "bond_dissociation_enthalpy_kj_per_mol": 427.9}
{"bond": "C-H", "radicals_formed": "[CH2]C(=O)NCN=CCC(C)C + [H] (hydrogen atom)", "bond_dissociation_enthalpy_kj_per_mol": 414.8}
{"bond": "C-H", "radicals_formed": "CC(=O)NCN=[C]CC(C)C + [H] (hydrogen atom)", "bond_dissociation_enthalpy_kj_per_mol": 412.1}
{"bond": "C-H", "radicals_formed": "C[C](C)CC=NCNC(C)=O + [H] (hydrogen atom)", "bond_dissociation_enthalpy_kj_per_mol": 410.3}
{"bond": "C-N", "radicals_formed": "C[C]=O (acetyl radical) + CC(C)CC=NC[NH]", "bond_dissociation_enthalpy_kj_per_mol": 406.7}
{"bond": "C-C", "radicals_formed": "[CH]=NCNC(C)=O + [CH2]C(C)C", "bond_dissociation_enthalpy_kj_per_mol": 392.2}
{"bond": "C-C", "radicals_formed": "C[CH]CC=NCNC(C)=O + [CH3] (methyl radical)", "bond_dissociation_enthalpy_kj_per_mol": 374.8}
{"bond": "C-C", "radicals_formed": "[CH3] (methyl radical) + CC(C)CC=NCN[C]=O", "bond_dissociation_enthalpy_kj_per_mol": 374.6}
{"bond": "C-H", "radicals_formed": "CC(=O)NCN=C[CH]C(C)C + [H] (hydrogen atom)", "bond_dissociation_enthalpy_kj_per_mol": 373.9}
{"bond": "C-N", "radicals_formed": "CC([NH])=O + [CH2]N=CCC(C)C", "bond_dissociation_enthalpy_kj_per_mol": 364.6}
{"bond": "C-H", "radicals_formed": "CC(=O)N[CH]N=CCC(C)C + [H] (hydrogen atom)", "bond_dissociation_enthalpy_kj_per_mol": 338.4}
{"bond": "C-C", "radicals_formed": "[CH2]C=NCNC(C)=O + C[CH]C (isopropyl radical)", "bond_dissociation_enthalpy_kj_per_mol": 327.7}
{"bond": "C-N", "radicals_formed": "[CH2]NC(C)=O + CC(C)CC=[N]", "bond_dissociation_enthalpy_kj_per_mol": 297.2}

### CC(=O)NCN=CCC(F)(F)F

{"bond": "C-F", "radicals_formed": "CC(=O)NCN=CC[C](F)F + [F] (fluorine atom)", "bond_dissociation_enthalpy_kj_per_mol": 533.1}
{"bond": "N-H", "radicals_formed": "CC(=O)[N]CN=CCC(F)(F)F + [H] (hydrogen atom)", "bond_dissociation_enthalpy_kj_per_mol": 456.8}
{"bond": "C-H", "radicals_formed": "CC(=O)NCN=[C]CC(F)(F)F + [H] (hydrogen atom)", "bond_dissociation_enthalpy_kj_per_mol": 417.2}
{"bond": "C-H", "radicals_formed": "[CH2]C(=O)NCN=CCC(F)(F)F + [H] (hydrogen atom)", "bond_dissociation_enthalpy_kj_per_mol": 413.6}
{"bond": "C-N", "radicals_formed": "C[C]=O (acetyl radical) + [NH]CN=CCC(F)(F)F", "bond_dissociation_enthalpy_kj_per_mol": 405.6}
{"bond": "C-H", "radicals_formed": "CC(=O)NCN=C[CH]C(F)(F)F + [H] (hydrogen atom)", "bond_dissociation_enthalpy_kj_per_mol": 399.5}
{"bond": "C-C", "radicals_formed": "[CH]=NCNC(C)=O + [CH2]C(F)(F)F", "bond_dissociation_enthalpy_kj_per_mol": 394.6}
{"bond": "C-C", "radicals_formed": "[CH2]C=NCNC(C)=O + F[C](F)F", "bond_dissociation_enthalpy_kj_per_mol": 373.1}
{"bond": "C-C", "radicals_formed": "[CH3] (methyl radical) + O=[C]NCN=CCC(F)(F)F", "bond_dissociation_enthalpy_kj_per_mol": 373.0}
{"bond": "C-N", "radicals_formed": "CC([NH])=O + [CH2]N=CCC(F)(F)F", "bond_dissociation_enthalpy_kj_per_mol": 357.8}
{"bond": "C-H", "radicals_formed": "CC(=O)N[CH]N=CCC(F)(F)F + [H] (hydrogen atom)", "bond_dissociation_enthalpy_kj_per_mol": 332.0}
{"bond": "C-N", "radicals_formed": "[CH2]NC(C)=O + [N]=CCC(F)(F)F", "bond_dissociation_enthalpy_kj_per_mol": 301.3}

### CC(=O)NCN=CCCN

{"bond": "N-H", "radicals_formed": "CC(=O)[N]CN=CCCN + [H] (hydrogen atom)", "bond_dissociation_enthalpy_kj_per_mol": 459.8}
{"bond": "N-H", "radicals_formed": "CC(=O)NCN=CCC[NH] + [H] (hydrogen atom)", "bond_dissociation_enthalpy_kj_per_mol": 421.8}
{"bond": "C-H", "radicals_formed": "CC(=O)NCN=[C]CCN + [H] (hydrogen atom)", "bond_dissociation_enthalpy_kj_per_mol": 409.6}
{"bond": "C-H", "radicals_formed": "[CH2]C(=O)NCN=CCCN + [H] (hydrogen atom)", "bond_dissociation_enthalpy_kj_per_mol": 408.5}
{"bond": "C-N", "radicals_formed": "C[C]=O (acetyl radical) + [NH]CN=CCCN", "bond_dissociation_enthalpy_kj_per_mol": 401.6}
{"bond": "C-C", "radicals_formed": "[CH]=NCNC(C)=O + [CH2]CN", "bond_dissociation_enthalpy_kj_per_mol": 392.4}
{"bond": "C-H", "radicals_formed": "CC(=O)NCN=CC[CH]N + [H] (hydrogen atom)", "bond_dissociation_enthalpy_kj_per_mol": 385.6}
{"bond": "C-H", "radicals_formed": "CC(=O)NCN=C[CH]CN + [H] (hydrogen atom)", "bond_dissociation_enthalpy_kj_per_mol": 373.2}
{"bond": "C-C", "radicals_formed": "[CH3] (methyl radical) + NCCC=NCN[C]=O", "bond_dissociation_enthalpy_kj_per_mol": 371.8}
{"bond": "C-N", "radicals_formed": "[CH2]CC=NCNC(C)=O + [NH2] (amino radical)", "bond_dissociation_enthalpy_kj_per_mol": 362.9}
{"bond": "C-N", "radicals_formed": "CC([NH])=O + [CH2]N=CCCN", "bond_dissociation_enthalpy_kj_per_mol": 358.5}
{"bond": "C-H", "radicals_formed": "CC(=O)N[CH]N=CCCN + [H] (hydrogen atom)", "bond_dissociation_enthalpy_kj_per_mol": 340.2}
{"bond": "C-C", "radicals_formed": "[CH2]C=NCNC(C)=O + [CH2]N", "bond_dissociation_enthalpy_kj_per_mol": 304.0}
{"bond": "C-N", "radicals_formed": "[CH2]NC(C)=O + [N]=CCCN", "bond_dissociation_enthalpy_kj_per_mol": 294.4}

### CC(=O)NCN=CCCO

{"bond": "N-H", "radicals_formed": "CC(=O)[N]CN=CCCO + [H] (hydrogen atom)", "bond_dissociation_enthalpy_kj_per_mol": 456.4}
{"bond": "O-H", "radicals_formed": "CC(=O)NCN=CCC[O] + [H] (hydrogen atom)", "bond_dissociation_enthalpy_kj_per_mol": 454.2}
{"bond": "C-H", "radicals_formed": "CC(=O)NCN=[C]CCO + [H] (hydrogen atom)", "bond_dissociation_enthalpy_kj_per_mol": 414.1}
{"bond": "C-H", "radicals_formed": "[CH2]C(=O)NCN=CCCO + [H] (hydrogen atom)", "bond_dissociation_enthalpy_kj_per_mol": 412.1}
{"bond": "C-O", "radicals_formed": "[CH2]CC=NCNC(C)=O + [OH] (hydroxyl radical)", "bond_dissociation_enthalpy_kj_per_mol": 408.3}
{"bond": "C-N", "radicals_formed": "C[C]=O (acetyl radical) + [NH]CN=CCCO", "bond_dissociation_enthalpy_kj_per_mol": 405.7}
{"bond": "C-C", "radicals_formed": "[CH]=NCNC(C)=O + [CH2]CO", "bond_dissociation_enthalpy_kj_per_mol": 401.6}
{"bond": "C-H", "radicals_formed": "CC(=O)NCN=CC[CH]O + [H] (hydrogen atom)", "bond_dissociation_enthalpy_kj_per_mol": 397.2}
{"bond": "C-H", "radicals_formed": "CC(=O)NCN=C[CH]CO + [H] (hydrogen atom)", "bond_dissociation_enthalpy_kj_per_mol": 375.6}
{"bond": "C-C", "radicals_formed": "[CH3] (methyl radical) + O=[C]NCN=CCCO", "bond_dissociation_enthalpy_kj_per_mol": 372.9}
{"bond": "C-N", "radicals_formed": "CC([NH])=O + [CH2]N=CCCO", "bond_dissociation_enthalpy_kj_per_mol": 361.3}
{"bond": "C-H", "radicals_formed": "CC(=O)N[CH]N=CCCO + [H] (hydrogen atom)", "bond_dissociation_enthalpy_kj_per_mol": 339.6}
{"bond": "C-C", "radicals_formed": "[CH2]C=NCNC(C)=O + [CH2]O", "bond_dissociation_enthalpy_kj_per_mol": 331.4}
{"bond": "C-N", "radicals_formed": "[CH2]NC(C)=O + [N]=CCCO", "bond_dissociation_enthalpy_kj_per_mol": 301.9}

### CC(=O)NCN=CCF

{"bond": "N-H", "radicals_formed": "CC(=O)[N]CN=CCF + [H] (hydrogen atom)", "bond_dissociation_enthalpy_kj_per_mol": 456.3}
{"bond": "C-H", "radicals_formed": "[CH2]C(=O)NCN=CCF + [H] (hydrogen atom)", "bond_dissociation_enthalpy_kj_per_mol": 421.4}
{"bond": "C-F", "radicals_formed": "[CH2]C=NCNC(C)=O + [F] (fluorine atom)", "bond_dissociation_enthalpy_kj_per_mol": 416.6}
{"bond": "C-H", "radicals_formed": "CC(=O)NCN=[C]CF + [H] (hydrogen atom)", "bond_dissociation_enthalpy_kj_per_mol": 415.0}
{"bond": "C-N", "radicals_formed": "C[C]=O (acetyl radical) + [NH]CN=CCF", "bond_dissociation_enthalpy_kj_per_mol": 404.9}
{"bond": "C-C", "radicals_formed": "[CH]=NCNC(C)=O + [CH2]F", "bond_dissociation_enthalpy_kj_per_mol": 385.6}
{"bond": "C-C", "radicals_formed": "[CH3] (methyl radical) + O=[C]NCN=CCF", "bond_dissociation_enthalpy_kj_per_mol": 372.6}
{"bond": "C-H", "radicals_formed": "CC(=O)NCN=C[CH]F + [H] (hydrogen atom)", "bond_dissociation_enthalpy_kj_per_mol": 366.1}
{"bond": "C-N", "radicals_formed": "CC([NH])=O + [CH2]N=CCF", "bond_dissociation_enthalpy_kj_per_mol": 356.3}
{"bond": "C-H", "radicals_formed": "CC(=O)N[CH]N=CCF + [H] (hydrogen atom)", "bond_dissociation_enthalpy_kj_per_mol": 330.2}
{"bond": "C-N", "radicals_formed": "[CH2]NC(C)=O + [N]=CCF", "bond_dissociation_enthalpy_kj_per_mol": 299.1}

### CC(=O)NCN=CCN(C)C

{"bond": "N-H", "radicals_formed": "CC(=O)[N]CN=CCN(C)C + [H] (hydrogen atom)", "bond_dissociation_enthalpy_kj_per_mol": 460.7}
{"bond": "C-H", "radicals_formed": "[CH2]C(=O)NCN=CCN(C)C + [H] (hydrogen atom)", "bond_dissociation_enthalpy_kj_per_mol": 419.2}
{"bond": "C-H", "radicals_formed": "CC(=O)NCN=[C]CN(C)C + [H] (hydrogen atom)", "bond_dissociation_enthalpy_kj_per_mol": 414.1}
{"bond": "C-N", "radicals_formed": "C[C]=O (acetyl radical) + CN(C)CC=NC[NH]", "bond_dissociation_enthalpy_kj_per_mol": 406.1}
{"bond": "C-H", "radicals_formed": "[CH2]N(C)CC=NCNC(C)=O + [H] (hydrogen atom)", "bond_dissociation_enthalpy_kj_per_mol": 387.6}
{"bond": "C-C", "radicals_formed": "[CH3] (methyl radical) + CN(C)CC=NCN[C]=O", "bond_dissociation_enthalpy_kj_per_mol": 374.7}
{"bond": "C-N", "radicals_formed": "CC([NH])=O + [CH2]N=CCN(C)C", "bond_dissociation_enthalpy_kj_per_mol": 361.3}
{"bond": "C-C", "radicals_formed": "[CH]=NCNC(C)=O + [CH2]N(C)C", "bond_dissociation_enthalpy_kj_per_mol": 354.8}
{"bond": "C-H", "radicals_formed": "CC(=O)N[CH]N=CCN(C)C + [H] (hydrogen atom)", "bond_dissociation_enthalpy_kj_per_mol": 336.8}
{"bond": "C-H", "radicals_formed": "CC(=O)NCN=C[CH]N(C)C + [H] (hydrogen atom)", "bond_dissociation_enthalpy_kj_per_mol": 335.3}
{"bond": "C-N", "radicals_formed": "C[N]CC=NCNC(C)=O + [CH3] (methyl radical)", "bond_dissociation_enthalpy_kj_per_mol": 333.5}
{"bond": "C-N", "radicals_formed": "[CH2]NC(C)=O + CN(C)CC=[N]", "bond_dissociation_enthalpy_kj_per_mol": 296.1}
{"bond": "C-N", "radicals_formed": "[CH2]C=NCNC(C)=O + C[N]C", "bond_dissociation_enthalpy_kj_per_mol": 290.0}